# Bond lengths and angles, computed (gas phase, atoms numbered as in the SMILES, hydrogens last)

## C#C[C@@H]1[C@H](Oc2ncc(N(C)C)[nH]2)[C@@H](Cl)C[C@@H]([N+](=O)[O-])[C@]1(Cl)NO

| bond | length (Å) |
| --- | --- |
| C1#C2 | 1.205 |
| C2-C3 | 1.464 |
| C3-C4 | 1.545 |
| C4-O5 | 1.420 |
| O5-C6 | 1.342 |
| C6:N7 | 1.297 |
| N7:C8 | 1.398 |
| C8:C9 | 1.364 |
| C9-N10 | 1.396 |
| N10-C11 | 1.460 |
| N10-C12 | 1.452 |
| C9:N13 | 1.388 |
| C4-C14 | 1.514 |
| C14-Cl15 | 1.784 |
| C14-C16 | 1.521 |
| C16-C17 | 1.519 |
| C17-N18 | 1.504 |
| N18=O19 | 1.215 |
| N18-O20 | 1.226 |
| C17-C21 | 1.534 |
| C21-Cl22 | 1.809 |
| C21-N23 | 1.435 |
| N23-O24 | 1.421 |
| C21-C3 | 1.546 |
| N13:C6 | 1.355 |

| angle | value (degrees) |
| --- | --- |
| C1-C2-C3 | 178.2 |
| C2-C3-C4 | 110.6 |
| C2-C3-C21 | 111.4 |
| C4-C3-C21 | 111.2 |
| C3-C4-O5 | 110.2 |
| C3-C4-C14 | 110.6 |
| O5-C4-C14 | 106.8 |
| C4-O5-C6 | 114.8 |
| O5-C6-N7 | 128.1 |
| O5-C6-N13 | 118.2 |
| N7-C6-N13 | 113.7 |
| C6-N7-C8 | 104.3 |
| N7-C8-C9 | 110.4 |
| C8-C9-N10 | 133.9 |

## C1COC[C@@H]2CCO[C@@H]2C1

| bond | length (Å) |
| --- | --- |
| C1-C2 | 1.519 |
| C2-O3 | 1.414 |
| O3-C4 | 1.414 |
| C4-C5 | 1.518 |
| C5-C6 | 1.537 |
| C6-C7 | 1.518 |
| C7-O8 | 1.416 |
| O8-C9 | 1.427 |
| C9-C10 | 1.515 |
| C10-C1 | 1.526 |
| C9-C5 | 1.553 |

| angle | value (degrees) |
| --- | --- |
| C2-C1-C10 | 114.1 |
| C1-C2-O3 | 114.7 |
| C2-O3-C4 | 114.2 |
| O3-C4-C5 | 113.3 |
| C4-C5-C6 | 111.4 |
| C4-C5-C9 | 116.3 |
| C6-C5-C9 | 103.4 |
| C5-C6-C7 | 102.6 |
| C6-C7-O8 | 104.1 |
| C7-O8-C9 | 106.5 |
| O8-C9-C10 | 107.5 |
| O8-C9-C5 | 106.1 |
| C10-C9-C5 | 117.8 |
| C9-C10-C1 | 113.8 |

## O=C(CCC(=O)[N+](=O)[O-])c1ccccc1

| bond | length (Å) |
| --- | --- |
| O1=C2 | 1.216 |
| C2-C3 | 1.518 |
| C3-C4 | 1.517 |
| C4-C5 | 1.497 |
| C5=O6 | 1.182 |
| C5-N7 | 1.554 |
| N7=O8 | 1.224 |
| N7-O9 | 1.210 |
| C2-C10 | 1.487 |
| C10:C11 | 1.397 |
| C11:C12 | 1.386 |
| C12:C13 | 1.393 |
| C13:C14 | 1.390 |
| C14:C15 | 1.390 |
| C15:C10 | 1.395 |

| angle | value (degrees) |
| --- | --- |
| O1-C2-C3 | 119.7 |
| O1-C2-C10 | 121.4 |
| C3-C2-C10 | 118.9 |
| C2-C3-C4 | 110.2 |
| C3-C4-C5 | 110.0 |
| C4-C5-O6 | 128.8 |
| C4-C5-N7 | 114.0 |
| O6-C5-N7 | 117.2 |
| C5-N7-O8 | 116.0 |
| C5-N7-O9 | 117.0 |
| O8-N7-O9 | 127.0 |
| C2-C10-C11 | 118.4 |
| C2-C10-C15 | 122.0 |
| C11-C10-C15 | 119.6 |

## CS[C@@H]1O[C@@H]1c1ccc(Cl)cc1

| bond | length (Å) |
| --- | --- |
| C1-S2 | 1.805 |
| S2-C3 | 1.766 |
| C3-O4 | 1.431 |
| O4-C5 | 1.428 |
| C5-C6 | 1.486 |
| C6:C7 | 1.392 |
| C7:C8 | 1.389 |
| C8:C9 | 1.388 |
| C9-Cl10 | 1.732 |
| C9:C11 | 1.388 |
| C11:C12 | 1.389 |
| C5-C3 | 1.470 |
| C12:C6 | 1.393 |

| angle | value (degrees) |
| --- | --- |
| C1-S2-C3 | 97.7 |
| S2-C3-O4 | 119.3 |
| S2-C3-C5 | 121.0 |
| O4-C3-C5 | 58.9 |
| C3-O4-C5 | 61.9 |
| O4-C5-C6 | 117.8 |
| O4-C5-C3 | 59.2 |
| C6-C5-C3 | 123.3 |
| C5-C6-C7 | 121.7 |
| C5-C6-C12 | 118.9 |
| C7-C6-C12 | 119.4 |
| C6-C7-C8 | 120.4 |
| C7-C8-C9 | 119.3 |
| C8-C9-Cl10 | 119.4 |

## C=C(/C=C/C(C)C)OC(C)=O

| bond | length (Å) |
| --- | --- |
| C1=C2 | 1.335 |
| C2-C3 | 1.456 |
| C3=C4 | 1.337 |
| C4-C5 | 1.497 |
| C5-C6 | 1.528 |
| C5-C7 | 1.528 |
| C2-O8 | 1.391 |
| O8-C9 | 1.362 |
| C9-C10 | 1.500 |
| C9=O11 | 1.197 |

| angle | value (degrees) |
| --- | --- |
| C1-C2-C3 | 123.6 |
| C1-C2-O8 | 123.7 |
| C3-C2-O8 | 112.6 |
| C2-C3-C4 | 125.2 |
| C3-C4-C5 | 124.4 |
| C4-C5-C6 | 110.4 |
| C4-C5-C7 | 110.3 |
| C6-C5-C7 | 110.4 |
| C2-O8-C9 | 121.4 |
| O8-C9-C10 | 109.2 |
| O8-C9-O11 | 125.0 |
| C10-C9-O11 | 125.8 |

## C=C(/C=C\C(C)C)OC(C)=O

| bond | length (Å) |
| --- | --- |
| C1=C2 | 1.333 |
| C2-C3 | 1.458 |
| C3=C4 | 1.341 |
| C4-C5 | 1.500 |
| C5-C6 | 1.528 |
| C5-C7 | 1.530 |
| C2-O8 | 1.399 |
| O8-C9 | 1.361 |
| C9-C10 | 1.498 |
| C9=O11 | 1.198 |

| angle | value (degrees) |
| --- | --- |
| C1-C2-C3 | 123.7 |
| C1-C2-O8 | 117.7 |
| C3-C2-O8 | 118.6 |
| C2-C3-C4 | 129.9 |
| C3-C4-C5 | 130.3 |
| C4-C5-C6 | 109.4 |
| C4-C5-C7 | 110.1 |
| C6-C5-C7 | 110.2 |
| C2-O8-C9 | 115.9 |
| O8-C9-C10 | 110.3 |
| O8-C9-O11 | 123.6 |
| C10-C9-O11 | 126.1 |